Effects of one substituent (computed, gas phase, 298.15 K, ±0.02 eV)

Bond dissociation enthalpy:

substituent	molecule	product	bond dissociation enthalpy (eV)
cyano	CN(C)COCC#N	CN(C)CO[CH]C#N + [H]	3.803
cyclopropyl	CN(C)COCC1CC1	CN(C)CO[CH]C1CC1 + [H]	4.030
isopropyl	CC(C)COCN(C)C	CC(C)[CH]OCN(C)C + [H]	4.125
aminomethyl	CN(C)COCCN	CN(C)CO[CH]CN + [H]	4.130
hydroxymethyl	CN(C)COCCO	CN(C)CO[CH]CO + [H]	4.150

Deprotonation enthalpy:

substituent	molecule	product	deprotonation enthalpy (eV)
hydroxy	O=C(O)CCC(=O)Cl	O=C(Cl)[CH-]CC(=O)O	14.537
oxiranyl	O=C(Cl)CCC(=O)C1CO1	O=C(Cl)[CH-]CC(=O)C1CO1	14.802
H	O=CCCC(=O)Cl	O=CC[CH-]C(=O)Cl	14.848
isopropenyl	C=C(C)C(=O)CCC(=O)Cl	C=C(C)C(=O)C[CH-]C(=O)Cl	14.873
methyl	CC(=O)CCC(=O)Cl	CC(=O)C[CH-]C(=O)Cl	14.888

substituent	molecule	product	deprotonation enthalpy (eV)
carboxy	O=C(O)C(=O)Cc1ccc([N+](=O)[O-])cc1	O=C(O)C(=O)[CH-]c1ccc([N+](=O)[O-])cc1	13.611
fluoro	O=C(F)Cc1ccc([N+](=O)[O-])cc1	O=C(F)[CH-]c1ccc([N+](=O)[O-])cc1	14.090
H	O=CCc1ccc([N+](=O)[O-])cc1	O=C[CH-]c1ccc([N+](=O)[O-])cc1	14.278
methoxy	COC(=O)Cc1ccc([N+](=O)[O-])cc1	COC(=O)[CH-]c1ccc([N+](=O)[O-])cc1	14.487
dimethylamino	CN(C)C(=O)Cc1ccc([N+](=O)[O-])cc1	CN(C)C(=O)[CH-]c1ccc([N+](=O)[O-])cc1	14.720